Calculated conformers (gas phase, atoms numbered as in the SMILES, hydrogens last, ±0.4 kJ/mol):

O=C(Cc1ccc(F)cc1)OC[C@H]1CO1

conformer: shape, ΔE (kJ/mol)
- 1: O1-C2-C3-C4 116°; C2-C3-C4-C5 -66°; O1-C2-O11-C12 -12°; C2-O11-C12-C13 -92°; O11-C12-C13-C14 -25°, 0.0
- 2: O1-C2-C3-C4 94°; C2-C3-C4-C5 -79°; O1-C2-O11-C12 -5°; C2-O11-C12-C13 -84°; O11-C12-C13-C14 100°, 2.0
- 3: O1-C2-C3-C4 -98°; C2-C3-C4-C5 -96°; O1-C2-O11-C12 2°; C2-O11-C12-C13 -80°; O11-C12-C13-C14 -146°, 2.8
- 4: O1-C2-C3-C4 99°; C2-C3-C4-C5 -81°; O1-C2-O11-C12 -2°; C2-O11-C12-C13 -177°; O11-C12-C13-C14 -151°, 3.2
- 5: O1-C2-C3-C4 -92°; C2-C3-C4-C5 90°; O1-C2-O11-C12 3°; C2-O11-C12-C13 -175°; O11-C12-C13-C14 -149°, 3.6

C[Si](C)(C)c1cccnc1CCl

- 1: C1-Si2-C5-C6 -86°; N9-C10-C11-Cl12 109°, 0.0
- 2: C1-Si2-C5-C6 -125°; N9-C10-C11-Cl12 83°, 0.7

COC(=O)/C(=C/[C@H]1CO1)C1CC1

- 1: C1-O2-C3-O4 0°; O2-C3-C5-C6 -168°; C5-C6-C7-C8 141°; C3-C5-C10-C11 66°, 0.0
- 2: C1-O2-C3-O4 1°; O2-C3-C5-C6 7°; C5-C6-C7-C8 138°; C3-C5-C10-C11 138°, 0.0
- 3: C1-O2-C3-O4 0°; O2-C3-C5-C6 170°; C5-C6-C7-C8 153°; C3-C5-C10-C11 -134°, 0.1
- 4: C1-O2-C3-O4 1°; O2-C3-C5-C6 169°; C5-C6-C7-C8 57°; C3-C5-C10-C11 -71°, 9.9
- 5: C1-O2-C3-O4 0°; O2-C3-C5-C6 -171°; C5-C6-C7-C8 -102°; C3-C5-C10-C11 137°, 10.0

COC(=O)/C(=C\[C@H]1CO1)C1CC1

- 1: C1-O2-C3-O4 0°; O2-C3-C5-C6 158°; C5-C6-C7-C8 139°; C3-C5-C10-C11 -82°, 0.0
- 2: C1-O2-C3-O4 0°; O2-C3-C5-C6 171°; C5-C6-C7-C8 139°; C3-C5-C10-C11 87°, 0.1
- 3: C1-O2-C3-O4 -8°; O2-C3-C5-C6 -64°; C5-C6-C7-C8 -88°; C3-C5-C10-C11 -85°, 11.9
- 4: C1-O2-C3-O4 -8°; O2-C3-C5-C6 -58°; C5-C6-C7-C8 -92°; C3-C5-C10-C11 83°, 14.1